**Reaction thermochemistry (computed, gas phase, 298.15 K, from a machine-learned potential, ±3 kJ/mol)**

reaction: type | ΔH (kJ/mol)
CSC1CCCC(N)C1 + OO (hydrogen peroxide) = CS(=O)C1CCCC(N)C1 + O (water): oxidation of the sulfur atom with hydrogen peroxide | -219.6
CSC1CCCC(N)C1 + ClCl (chlorine) = CSC1CCC(Cl)C(N)C1 + Cl (hydrogen chloride): chlorination of a saturated carbon | -136.5
CSC1CCCC(N)C1 + ClCl (chlorine) = NC1CCCC(SCCl)C1 + Cl (hydrogen chloride): chlorination of a saturated carbon | -116.9